Enthalpies of isomers, calculated (isolated molecules, 298.15 K)

C14H13NO2 (±0.3 kcal/mol)

isomer: ΔH relative to the lowest isomer listed (kcal/mol)
COC(=O)/C(=C\c1ccc(C#N)cc1)C1CC1: 1.3
COC(=O)/C(=C/c1ccc(C#N)cc1)C1CC1: 0.0

C18H26N4 (±0.9 kcal/mol)

C=CCC[C@@H]1C[C@@H](/N=N/[C@@H]2CCc3c(NC)c[nH]c32)[C@H]1C=C: 84.7
C#Cc1nc2c(n1[C@@H](C)[C@]13CCNC[C@H]1CCNC3)CCC2: 47.3
CNCN(c1cc[nH]c1)[C@@H]1CCC[C@@H]1NCc1ccccc1: 21.7
CCN(c1cccc2ncccc12)[C@@]1(N(C)C)CCCCN1: 12.9
c1ccc(CCC[C@@H]2CCCC[C@H]2CNc2nnc[nH]2)cc1: 0.3
Cc1nn(CCCc2ccc3c(c2)NCC3)nc1C(C)(C)C: 0.0